# Reaction thermochemistry, computed (gas phase, 298.15 K, ±2 kJ/mol)

reaction: type | ΔH (kJ/mol) | Gibbs energy of reaction (kJ/mol)
- FC1OCOC1Cl + Cl (hydrogen chloride) = FC1COCO1 + ClCl (chlorine): reverse of the chlorination of a saturated carbon | 133 | 130
- CC1COCO1 + CF (fluoromethane) = FCC1COCO1 + C (methane): reverse of the exchange of groups with methane | -20 | -14